**Computed reaction enthalpies from bond strengths (isolated molecules, 298.15 K, bond dissociation enthalpies in kcal/mol, from a machine-learned potential, ±0.6 kcal/mol)**

CC(=O)SCc1ccc([N+](=O)[O-])cc1 + hydrogen fluoride (F) -> CC(=O)SCF + nitrobenzene (O=[N+]([O-])c1ccccc1): ΔH 16.9 kcal/mol
  broken: C-C in CC(=O)SCc1ccc([N+](=O)[O-])cc1 98.2, F-H in hydrogen fluoride (F) 136.3
  formed: C-F in CC(=O)SCF 104.2, C-H in nitrobenzene (O=[N+]([O-])c1ccccc1) 113.4